# Calculated tautomeric equilibria (gas phase, 298.15 K, ±2 kJ/mol)

| tautomer A | tautomer B | ΔH (A to B) (kJ/mol) | ΔG (A to B) (kJ/mol) | B at equilibrium (%) |
| --- | --- | --- | --- | --- |
| C=C(O)C1=C(N=N)C=CCC1 | CC(=O)c1ccccc1NN | -191.7 | -193.8 | >99 |
| CC(=O)C1=C(N=N)CC=CC1 | CC(=O)c1ccccc1NN | -132.9 | -130.7 | >99 |
| CC(=O)C1=CCCC=C1N=N | CC(=O)c1ccccc1NN | -146.2 | -144.8 | >99 |
| C=C(O)C1C=CC=CC1=NN | CC(=O)c1ccccc1NN | -145.4 | -147.7 | >99 |
| NC=CCc1ccccc1 | N=CCCc1ccccc1 | -6.8 | -8.1 | 96 |
| C#CCNc1cccc(NC(=C)O)c1 | C#CCNc1cccc(NC(C)=O)c1 | -99.9 | -102.8 | >99 |
| C#CCNc1cccc(N=C(C)O)c1 | C#CCNc1cccc(NC(C)=O)c1 | -41.2 | -44.7 | >99 |
| CSC(N=C(O)c1ccccc1)S(C)(=O)=O | CSC(NC(=O)c1ccccc1)S(C)(=O)=O | -33.6 | -37.7 | >99 |
| SC(=Nc1ccc(Cl)cc1)NC1CO1 | S=C(Nc1ccc(Cl)cc1)NC1CO1 | -29.0 | -27.6 | >99 |
| SC(=NC1CO1)Nc1ccc(Cl)cc1 | S=C(Nc1ccc(Cl)cc1)NC1CO1 | -33.4 | -33.7 | >99 |
| CC(C)(C)c1nccc(F)c1C(=N)O | CC(C)(C)c1nccc(F)c1C(N)=O | -51.7 | -53.2 | >99 |
| OC(O)=C1CNCSC1 | O=C(O)C1CNCSC1 | -111.0 | -106.8 | >99 |
| C=C(C)C1=CN=C(N)CN1 | CC(C)c1cnc(N)cn1 | -103.3 | -103.4 | >99 |
| CC(C)=C1C=NC(N)=CN1 | CC(C)c1cnc(N)cn1 | -119.7 | -110.4 | >99 |
| CC(C)C1=NCC(=N)N=C1 | CC(C)c1cnc(N)cn1 | -110.7 | -109.6 | >99 |
| C=C(C)C1=CNC(=N)CN1 | CC(C)c1cnc(N)cn1 | -109.1 | -108.6 | >99 |